**Geometry (calculated, isolated molecules, Å, at the energy minimum)**

44
C17H22N3OP
H 1.996 -0.827 3.311
C -0.279 2.039 0.310
C 0.817 1.487 2.392
H 0.697 0.579 -1.846
C -1.507 -1.881 -2.657
P -1.534 -3.502 -3.497
H 0.776 1.694 4.502
H 3.950 -0.155 4.702
H -2.126 -2.178 -5.488
H -3.572 -1.770 -2.044
H -0.196 0.377 3.869
H -1.474 -3.780 -5.903
C 1.887 -0.094 4.116
H -3.228 1.351 -0.312
C -1.398 0.539 -1.354
H 3.108 1.313 5.186
N 1.871 2.976 0.813
H -1.322 2.658 -1.425
H -3.470 -4.784 -4.102
C 0.765 0.883 3.768
H 0.806 3.456 -0.881
C 3.793 1.301 3.164
C -1.429 1.888 -0.649
C -1.372 -2.924 -5.237
C -0.291 -1.187 -2.576
C -3.325 -3.895 -3.490
C -0.232 0.032 -1.930
O -2.654 2.058 0.021
H -3.934 -3.086 -3.896
H 0.605 -1.614 -3.012
C 0.796 2.861 0.026
C 3.220 0.589 4.376
H 1.596 -0.647 5.010
C 1.891 2.293 1.956
C -2.603 -1.290 -2.040
N -2.555 -0.111 -1.404
N 3.028 2.477 2.744
H 3.893 0.586 2.337
H 4.792 1.660 3.406
H -0.382 -2.497 -5.388
H 3.620 3.137 2.259
H -1.110 0.759 1.816
H -3.659 -4.129 -2.480
C -0.255 1.358 1.527

Structure: CP(C)c1ccc([C@@H](O)c2cnc3c(c2)CCCCN3)nc1